# Vibrations (calculated, gas phase, harmonic)

## N[C@H]1CCCC[C@H]1OC(=O)[C@@H]1NN[C@@H]2SCCCN[C@@H]12, C13H24N4O2S

Vibrational wavenumbers, cm⁻¹: 13, 26, 45, 68, 77, 89, 132, 145, 168, 187, 193, 224, 254, 271, 284, 307, 319, 323, 345, 380, 400, 414, 423, 447, 453, 498, 510, 550, 602, 639, 661, 690, 730, 761, 784, 814, 827, 832, 837, 855, 871, 877, 883, 891, 916, 928, 962, 967, 997, 1008, 1020, 1025, 1048, 1059, 1064, 1079, 1083, 1090, 1103, 1120, 1122, 1135, 1179, 1181, 1189, 1193, 1216, 1219, 1248, 1249, 1264, 1288, 1292, 1307, 1311, 1320, 1331, 1342, 1343, 1350, 1359, 1369, 1374, 1380, 1385, 1390, 1394, 1414, 1414, 1434, 1445, 1483, 1484, 1485, 1497, 1498, 1508, 1511, 1512, 1515, 1664, 1774, 2936, 2941, 3024, 3029, 3033, 3035, 3038, 3041, 3057, 3062, 3077, 3079, 3082, 3083, 3087, 3091, 3095, 3099, 3101, 3501, 3509, 3511, 3541, 3596
Zero-point energy: 1014 kJ/mol
Entropy at 298.15 K (vibrations below 60 cm^-1 counted as 60): 587.8 J/(mol K)
Rotational constants (GHz): 0.580, 0.160, 0.152

## N[C@H]1CCCC[C@@H]1OC(=O)[C@H]1NN[C@H]2SCCCN[C@H]21, C13H24N4O2S

Vibrational wavenumbers, cm⁻¹: 27, 40, 57, 93, 101, 118, 140, 158, 172, 210, 225, 239, 253, 274, 296, 320, 331, 350, 372, 377, 396, 415, 447, 455, 482, 509, 531, 543, 587, 633, 653, 686, 722, 753, 766, 793, 832, 836, 849, 860, 870, 882, 889, 902, 906, 936, 953, 962, 976, 998, 1022, 1041, 1058, 1059, 1066, 1071, 1089, 1095, 1118, 1124, 1140, 1146, 1167, 1192, 1195, 1211, 1228, 1233, 1237, 1240, 1250, 1282, 1289, 1304, 1308, 1313, 1321, 1332, 1338, 1345, 1354, 1368, 1376, 1381, 1386, 1397, 1400, 1405, 1410, 1427, 1448, 1464, 1482, 1490, 1491, 1494, 1498, 1505, 1510, 1534, 1666, 1789, 2939, 2973, 2999, 3014, 3021, 3023, 3028, 3028, 3032, 3062, 3067, 3073, 3079, 3081, 3085, 3089, 3092, 3096, 3101, 3453, 3492, 3512, 3546, 3549
Zero-point energy: 1015 kJ/mol
Entropy at 298.15 K (vibrations below 60 cm^-1 counted as 60): 572.4 J/(mol K)
Rotational constants (GHz): 0.576, 0.210, 0.179